# Bonds broken and formed (calculated, gas phase, 298.15 K, bond dissociation enthalpies in kcal/mol, machine-learned potential, ±0.5 kcal/mol)

CC(C)(C)c1ccnc(F)c1 + S -> CC(C)(C)c1ccnc(S)c1 + F; broken C-F in CC(C)(C)c1ccnc(F)c1 126.6, S-H in S 90.9; formed C-S in CC(C)(C)c1ccnc(S)c1 85.1, F-H in F 136.3; ΔH 217.5 - 221.4 = -3.9 kcal/mol